# Geometry (calculated, gas phase, Å, at the energy minimum)

## C[C@H]1C[C@H](NO)c2ccccc2[C@]1(C)P(C)C, C14H22NOP

39
C14H22NOP
H 0.8203 0.6921 -2.5905
H -1.0459 -2.0666 -3.3208
H -2.4822 0.1926 0.5207
H 2.5850 -0.7541 1.0181
H 1.0823 -2.7718 -1.5801
H -1.2258 -1.0177 1.7153
C -0.1573 -0.9909 1.9260
H 0.2642 -2.7262 0.7604
C 2.1161 -1.7300 1.1543
C 0.8175 2.5903 -1.6316
H -2.0755 0.9036 -1.0510
H -2.6094 -1.2981 -3.0723
C 0.7235 1.2061 -1.6456
H -0.4925 0.7466 3.9040
C -1.5548 -1.2611 -2.7968
H -3.4798 -0.1728 -0.8896
C -2.4594 0.0126 -0.5512
O -1.8805 1.1771 2.6252
H 0.9780 3.1273 -2.5560
H 2.6507 -2.4441 0.5320
H -0.0063 -1.5112 2.8757
C 0.5104 0.4660 -0.4743
H 2.2566 -1.4591 -1.4225
H -1.1539 -0.2980 -3.1180
C 0.2984 0.4534 2.0732
C 0.5259 2.5604 0.7452
H 0.7852 4.3546 -0.4016
H -2.0789 2.0942 2.4224
C 0.4213 1.1679 0.7409
C 0.6224 -1.6951 0.8218
P -1.4852 -1.4890 -0.9722
H 2.2571 -2.0297 2.1938
N -0.4975 1.2414 3.0179
H 0.4609 3.0754 1.6938
C 1.2082 -1.6874 -1.6092
H 0.9754 -1.3575 -2.6173
H 1.2942 0.4559 2.5324
C 0.3202 -1.0337 -0.5445
C 0.7113 3.2765 -0.4279

Rotational constants (GHz): 0.526, 0.418, 0.365

## C[C@H]1C[C@@H](NO)c2ccccc2[C@@]1(C)P(C)C, C14H22NOP

39
C14H22NOP
H -4.2823 1.2327 -0.5660
C -1.1861 1.3186 -1.1117
H 2.3558 -2.7530 -1.4542
H 0.1006 2.2378 -3.2655
H -3.0311 0.8961 1.6083
H -1.5044 -3.0444 -0.5853
H -1.5413 2.5042 0.6372
C 0.6310 0.1010 0.8136
C -1.1238 -2.0825 -0.2388
C 1.4293 -2.8425 -0.8915
H 1.6407 -2.8002 0.1784
H 2.6139 -0.1854 -2.0173
C 0.3090 1.2510 -1.3696
C 0.5843 1.3461 -2.8662
C 0.1095 0.2662 3.5832
N -2.8424 0.8557 0.6132
H 0.1853 0.4797 -3.3929
H 2.3731 -0.9998 1.4345
C -0.5142 0.7652 1.2853
H 1.9064 -0.8886 3.8190
C 2.4292 0.0051 -0.9606
H 0.9965 -3.8181 -1.1151
H -1.6623 0.4197 -1.5135
C -1.5149 1.4402 0.3690
H 2.8547 0.9793 -0.7108
C 1.4815 -0.4863 1.7599
H -1.5890 1.4275 3.0206
H -1.6214 2.1637 -1.6450
C 0.9245 0.0105 -0.6697
H -0.0894 0.3509 4.6418
H 1.6467 1.4222 -3.0882
P 0.1960 -1.5829 -1.4176
H 2.9705 -0.7519 -0.4018
O -3.8066 1.7758 0.0655
H 0.7777 2.1185 -0.8859
C -0.7389 0.8592 2.6612
H -1.9482 -1.3725 -0.2238
H -0.7444 -2.1978 0.7779
C 1.2246 -0.4211 3.1223

Rotational constants (GHz): 0.504, 0.431, 0.319

## C[C@H]1C[C@](O)(NN)C[C@H](/C=N/O)N1C#C[C@H](N)S(N)(=O)=O, C10H20N6O4S

41
C10H20N6O4S
H -3.3834 1.9497 1.2767
N -0.1841 -3.6157 2.1502
H -0.6135 -4.0198 2.9729
H 0.1522 -2.0505 3.3757
H -0.9546 0.0165 3.3614
H -2.5319 -0.5444 -0.1675
N 2.4894 3.5473 -1.7232
H 3.1758 2.1139 -0.3944
H 1.6513 -0.7112 -1.8235
C -1.4933 -0.3536 -0.4330
H 0.6720 -4.1193 1.9712
O -0.3296 -0.3360 -3.8597
H -3.4100 0.2079 1.6263
H -2.2535 0.0090 -2.5175
H 3.2048 -0.7673 -1.0720
C -0.6114 -1.3981 0.2353
N -0.2704 -0.5053 -2.4821
C 0.0303 1.4609 -0.2809
C -0.8350 -1.3811 1.7460
H -2.2082 -2.7189 1.7487
H -0.8260 -2.3952 -0.1504
C -0.6558 0.0206 2.3110
H -3.0705 1.3501 2.9108
N -1.1822 1.0000 0.0999
C -1.3964 -0.3012 -1.9273
H 3.4158 3.7219 -2.0933
N 2.6504 -0.5058 -1.8728
C 2.4185 2.2175 -1.1740
H 0.4371 -1.1779 0.0363
C 1.1005 1.8643 -0.6717
C -2.9191 1.1500 1.8506
N 0.1541 -2.2425 2.3803
O -2.1621 -1.8019 2.0443
H 1.8221 3.6408 -2.4788
H 0.4096 0.2529 2.2600
H 0.5726 -0.0500 -4.0697
S 2.9385 0.9849 -2.4332
O 4.3513 1.1529 -2.5611
H -1.0059 2.0736 1.8426
C -1.4283 1.1105 1.5568
O 2.0787 1.1505 -3.5711

Rotational constants (GHz): 0.463, 0.175, 0.169

## C[C@H]1C[C@](O)(NN)C[C@H](/C=N\O)N1C#C[C@H](N)S(N)(=O)=O, C10H20N6O4S

41
C10H20N6O4S
H 2.1064 0.6213 3.2832
H 3.3070 -0.0076 0.9821
H 2.6170 3.6221 -0.1689
H -2.8370 -0.5831 -2.3602
C -1.0371 -2.1970 0.0809
H 0.0578 -1.3759 2.4213
C 0.7338 2.1965 0.9401
H 0.9784 3.8493 2.2407
C -1.8034 -2.0820 -1.2228
O 2.6382 -0.6374 0.6740
N -0.6223 0.2070 0.0808
H -2.5347 -3.9265 -0.8763
C 0.1043 1.2576 0.5124
C 1.5373 3.2688 1.5050
H -3.1148 -3.9842 -2.9556
O -0.8793 -2.3937 -2.2593
N 2.1400 1.5969 3.5717
H -1.3583 -2.2801 -3.0866
H 2.6760 4.8449 0.9299
N -2.9029 -3.0324 -1.1817
S 2.8959 2.5512 2.4899
H -0.9598 0.8522 -3.2723
H -1.7440 -2.1098 0.9075
C -0.3875 0.6450 -2.3676
N 1.8896 -0.8810 1.8203
C -2.3672 -0.6734 -1.3800
O 3.4914 3.6325 3.2136
H -0.5579 -3.1774 0.1262
H 2.4987 1.7529 4.5020
C 0.0281 -1.1193 0.2025
H -4.4726 -3.2863 -2.3732
N -3.4773 -3.1633 -2.4866
C -1.3380 0.4383 -1.1936
H -1.8906 1.3664 -1.0413
O 3.7099 1.7636 1.6031
H 0.7853 -1.2516 -0.5698
N 2.0746 4.1518 0.5019
H 0.2588 1.4997 -2.1714
H -3.1474 -0.5564 -0.6281
C 0.6747 -1.1683 1.5545
H 0.2289 -0.2313 -2.5485

Rotational constants (GHz): 0.732, 0.140, 0.129

## C[C@H]1C[C@](O)(NN)C[C@H](/C=N\O)N1C#C[C@@H](N)S(N)(=O)=O, C10H20N6O4S

41
C10H20N6O4S
N 1.7148 4.1969 -0.2741
H 1.0155 4.5454 -3.6939
C -1.8826 -0.4592 0.2272
C -0.4160 1.4117 0.4226
O 1.7608 -1.7247 3.3642
H -1.9619 -1.8553 -1.4174
H -3.3869 1.0636 0.4949
N -0.8741 0.2938 1.0125
C -0.0302 2.4507 -0.0650
C -0.3208 -1.3693 2.7014
H -1.4943 -3.6129 -0.0207
N 1.7614 3.9983 -3.2892
O 0.5084 -2.7612 -1.4767
H -0.1615 4.2350 -1.1850
H -3.7377 -0.1136 -0.7797
H 1.3863 -0.6786 -0.2255
O 0.0870 2.2055 -3.1044
C -0.1242 -2.1719 -0.3532
H 0.9531 0.1336 1.9805
H 1.2510 -3.2690 -1.1349
H -0.7654 -0.5774 -1.6152
H -1.3858 -1.4910 2.8353
H 2.1620 -2.1558 4.1214
H -2.5351 1.1493 -1.0548
H 0.0482 -4.3268 1.9057
C 0.2102 -0.5454 1.5623
S 1.1978 2.7515 -2.3965
N 0.3866 -1.9383 3.5969
N 0.2071 -4.1418 0.9247
H 2.4286 4.5560 -2.7724
H 1.3968 4.7477 0.5125
C 0.5810 3.5024 -0.8655
H 0.0832 -5.0054 0.4130
H -2.3393 -1.1544 0.9313
C -2.9502 0.4729 -0.3088
H 2.3640 3.5061 0.0841
C -1.2138 -1.2584 -0.8889
N -0.7514 -3.1661 0.5045
O 2.3215 1.9557 -2.0249
C 0.8831 -1.3661 0.4567
H 1.6231 -2.0335 0.8947

Rotational constants (GHz): 0.473, 0.165, 0.155

## C[C@H]1C[C@](O)(NN)C[C@@H](/C=N/O)N1C#C[C@@H](N)S(N)(=O)=O, C10H20N6O4S

41
C10H20N6O4S
H -2.3958 -0.4245 -0.2157
H -2.7301 -2.3277 1.9460
N 2.9225 3.2669 -2.1347
N 0.6254 -1.2404 -1.8700
C 0.0275 -1.4970 -0.7749
H -2.4517 0.0930 2.6832
C 0.6405 1.3251 -0.3483
H 1.7073 -0.8441 0.3095
H 2.8684 3.8074 -1.2832
H 2.3218 -0.2755 -2.4621
O -1.9423 -2.1632 1.4091
O -0.0619 -1.7225 -2.9780
H 3.2041 3.8674 -2.8983
C -1.1683 0.7954 1.1108
H 3.7205 0.6839 -2.7176
S 1.9344 1.4616 -3.7470
C 1.6276 2.6665 -2.4177
C 0.6298 -0.8898 0.4664
H 0.5405 -2.7257 1.5924
H -2.6709 -1.3939 4.6369
O 2.6917 2.1778 -4.7223
C 0.3568 -1.6638 1.7482
N -1.1167 -2.1790 3.5718
N 2.8652 0.3071 -3.1036
C -1.4060 -0.0078 2.3876
H 1.0477 -1.3042 2.5136
O 0.6923 0.8414 -4.0988
N 0.2049 0.5214 0.6373
C -2.2444 0.6180 0.0442
N -2.4660 -2.1876 4.0415
H -2.5982 -3.0315 4.5780
H 0.8876 3.3449 -2.8565
H -0.7843 0.4213 3.1785
H -1.1537 1.8511 1.3877
H 0.2397 -1.1227 -3.6762
C -1.0567 -1.4970 2.2739
H -1.9738 1.1741 -0.8529
H -0.9144 -2.0330 -0.7493
C 1.0763 1.9951 -1.2557
H -0.5080 -1.7017 4.2276
H -3.1893 1.0134 0.4186

Rotational constants (GHz): 0.703, 0.144, 0.135